Geometry and vibrations (calculated, gas phase, Å, at the energy minimum)

CN1CC[C@@H](C(F)(F)F)C1, C6H10F3N:

20
C6H10F3N
H 2.40 1.68 1.45
C -1.99 -0.90 -0.90
F -2.22 -2.07 -1.52
H -1.02 1.08 0.41
H -0.34 1.70 -1.10
H -0.32 -0.47 -2.08
C 0.41 -1.45 -0.27
F -2.80 0.01 -1.45
C -0.55 -0.49 -1.02
H 0.70 1.87 1.93
H 1.16 -1.83 -0.95
C 1.05 -0.56 0.79
H 1.36 2.78 0.55
H 2.06 -0.87 1.06
C 1.39 1.82 1.07
C -0.28 0.88 -0.39
N 1.06 0.75 0.16
H -0.12 -2.30 0.16
F -2.38 -1.05 0.37
H 0.43 -0.55 1.71

Vibrational wavenumbers, cm⁻¹: 49, 78, 147, 226, 253, 268, 315, 344, 381, 428, 513, 566, 599, 658, 674, 784, 867, 925, 962, 982, 1026, 1063, 1086, 1104, 1148, 1161, 1192, 1207, 1221, 1237, 1279, 1296, 1305, 1318, 1335, 1374, 1394, 1431, 1458, 1499, 1503, 1508, 1514, 1529, 2933, 2943, 2947, 3080, 3087, 3098, 3100, 3112, 3126, 3141
Zero-point energy: 102.6 kcal/mol
Entropy at 298.15 K (vibrations below 60 cm^-1 counted as 60): 398.3 J/(mol K)
Rotational constants (GHz): 2.689, 0.851, 0.765

CN1CC[C@@H](C(N)=O)C1, C6H12N2O:

21
C6H12N2O
H -0.49 -1.37 -1.71
C -0.88 -0.99 0.41
C 0.09 -2.14 0.62
C -0.36 0.32 1.01
H 0.17 0.89 -2.15
O -0.29 -3.25 0.97
C -1.02 -0.64 -1.10
H 1.64 -0.92 0.08
N 1.38 -1.86 0.34
H 2.07 -2.58 0.46
H -2.07 -0.65 -1.40
C -0.41 0.76 -1.24
C 0.85 2.26 0.19
H 0.23 0.19 1.92
H 1.44 2.63 -0.65
H -1.82 -1.30 0.85
H 1.47 2.30 1.09
H -0.02 2.92 0.33
H -1.21 0.98 1.25
N 0.45 0.89 -0.06
H -1.20 1.52 -1.22

Vibrational wavenumbers, cm⁻¹: 44, 95, 149, 240, 262, 294, 332, 358, 385, 411, 536, 597, 690, 733, 780, 786, 868, 902, 937, 986, 1010, 1054, 1076, 1104, 1137, 1151, 1180, 1200, 1233, 1260, 1283, 1304, 1319, 1343, 1366, 1377, 1401, 1457, 1499, 1503, 1507, 1512, 1529, 1617, 1760, 2941, 2946, 2957, 3079, 3080, 3090, 3093, 3123, 3126, 3135, 3526, 3711
Zero-point energy: 116.3 kcal/mol
Entropy at 298.15 K (vibrations below 60 cm^-1 counted as 60): 387.5 J/(mol K)
Rotational constants (GHz): 3.199, 1.145, 1.032

CN1CC[C@@H](C=O)C1, C6H11NO:

19
C6H11NO
H 1.91 2.35 -0.07
O -2.76 -1.84 -1.35
H -1.24 -0.73 2.05
H 0.01 1.69 1.57
H 2.14 1.32 -1.49
H -2.02 0.03 -1.55
C 0.48 -0.63 -0.68
H -1.95 0.46 0.95
C -1.96 -0.97 -1.07
N 0.58 0.75 -0.22
H 1.31 -1.24 -0.29
H -0.80 -2.17 0.22
H 0.96 0.20 1.78
H 0.51 -0.67 -1.77
C -1.08 -0.17 1.13
H 2.67 0.75 0.11
C 0.18 0.69 1.17
C 1.89 1.32 -0.43
C -0.85 -1.12 -0.08

Vibrational wavenumbers, cm⁻¹: 56, 73, 184, 261, 294, 330, 358, 379, 429, 586, 708, 831, 893, 918, 933, 977, 1017, 1019, 1071, 1116, 1140, 1149, 1188, 1216, 1236, 1264, 1289, 1306, 1315, 1344, 1367, 1392, 1414, 1457, 1497, 1500, 1507, 1512, 1527, 1779, 2914, 2923, 2935, 2944, 3060, 3068, 3079, 3095, 3107, 3125, 3128
Zero-point energy: 104.7 kcal/mol
Entropy at 298.15 K (vibrations below 60 cm^-1 counted as 60): 371.8 J/(mol K)
Rotational constants (GHz): 4.541, 1.292, 1.115

CN1CC[C@@H](CN)C1, C6H14N2:

22
C6H14N2
H -0.81 2.61 1.27
C 0.19 -0.69 0.86
H -1.43 1.17 2.08
C 0.34 0.83 0.93
C 1.04 -0.14 -1.19
H 1.10 -1.19 1.24
N -1.89 1.36 -0.01
H 0.01 -2.50 -1.96
H -2.84 1.60 0.24
H -1.86 0.40 -0.33
N 0.01 -0.96 -0.56
C 0.99 1.18 -0.43
H 0.38 1.91 -0.96
H -0.66 -1.07 1.43
C 0.13 -2.37 -0.89
H 1.10 -2.78 -0.60
H 1.99 1.60 -0.30
H 2.03 -0.62 -1.07
H 0.99 1.10 1.76
H -0.65 -2.93 -0.38
H 0.85 -0.04 -2.26
C -1.00 1.54 1.14

Vibrational wavenumbers, cm⁻¹: 70, 134, 190, 259, 268, 290, 316, 373, 403, 496, 599, 699, 807, 836, 858, 903, 933, 984, 1012, 1012, 1044, 1071, 1130, 1139, 1156, 1179, 1190, 1218, 1242, 1269, 1284, 1297, 1319, 1336, 1365, 1388, 1396, 1433, 1455, 1493, 1500, 1505, 1510, 1524, 1528, 1653, 2914, 2923, 2940, 2970, 3040, 3064, 3068, 3075, 3078, 3088, 3121, 3130, 3488, 3594
Zero-point energy: 128.0 kcal/mol
Entropy at 298.15 K (vibrations below 60 cm^-1 counted as 60): 372.3 J/(mol K)
Rotational constants (GHz): 3.262, 1.568, 1.413

CN1CC[C@@H](S)C1, C5H11NS:

18
C5H11NS
H 1.06 -0.21 -2.35
C -1.50 -0.23 0.67
H -1.10 -0.65 -1.43
C 0.42 1.03 -0.03
C 1.49 -0.63 -1.43
H 2.47 -0.19 -1.27
H 1.62 -1.70 -1.57
H -1.65 -0.87 1.53
H 1.34 1.53 0.27
C -0.70 -0.92 -0.44
C -0.64 1.00 1.06
H -1.22 1.92 1.09
S 0.08 0.87 2.72
H 0.02 1.53 -0.93
H -2.49 0.08 0.31
H -0.69 -2.00 -0.36
H 0.84 -0.19 2.43
N 0.65 -0.38 -0.28

Vibrational wavenumbers, cm⁻¹: 55, 153, 253, 275, 298, 319, 376, 413, 588, 622, 713, 816, 892, 908, 936, 973, 1003, 1068, 1089, 1104, 1148, 1180, 1202, 1231, 1252, 1277, 1299, 1308, 1326, 1361, 1390, 1456, 1497, 1501, 1504, 1510, 1527, 2693, 2902, 2925, 2943, 3075, 3080, 3091, 3104, 3111, 3126, 3130
Zero-point energy: 98.6 kcal/mol
Entropy at 298.15 K (vibrations below 60 cm^-1 counted as 60): 359.9 J/(mol K)
Rotational constants (GHz): 3.982, 1.499, 1.283

CN1CCCC1, C5H11N:

17
C5H11N
H -0.54 -1.54 -1.94
C -0.95 -0.64 0.00
H 0.24 -2.35 -0.59
C -0.04 -1.38 -0.98
H 1.77 1.13 0.32
H -1.36 0.65 2.33
H -1.64 0.03 -0.54
C -0.68 1.13 1.63
H 0.07 1.69 2.20
C 0.89 0.70 -0.17
H 1.38 -0.13 -2.12
H -1.55 -1.30 0.63
H -1.25 1.84 1.01
H 0.39 1.51 -0.73
N -0.02 0.13 0.81
H 2.09 -0.99 -0.76
C 1.20 -0.47 -1.10

Vibrational wavenumbers, cm⁻¹: 94, 203, 265, 342, 386, 576, 649, 765, 872, 903, 918, 966, 990, 1066, 1070, 1128, 1143, 1182, 1216, 1240, 1252, 1284, 1303, 1328, 1328, 1371, 1393, 1455, 1493, 1498, 1507, 1511, 1512, 1531, 2908, 2915, 2935, 3069, 3076, 3077, 3085, 3090, 3112, 3122, 3132
Zero-point energy: 99.0 kcal/mol
Entropy at 298.15 K (vibrations below 60 cm^-1 counted as 60): 323.9 J/(mol K)
Rotational constants (GHz): 6.717, 3.189, 2.379